Computed forces (eV/Å, ±0.009) and positions (Å), distorted molecules. Atoms in the order of the SMILES, hydrogens last

## CC(=O)C[C@H]1CC[C@@H](Cl)C1=O

Energy above the relaxed shape: 3.83 eV

atom Fx Fy Fz x y z
C1 -3.66 -4.13 0.41 -1.89 0.07 -2.89
C2 1.32 -1.53 2.60 -1.59 -0.41 -1.54
O3 0.27 1.90 -1.20 -1.97 -1.47 -1.02
C4 -4.24 2.43 -1.13 -0.62 0.52 -0.78
C5 -1.69 -9.12 1.67 -0.23 0.17 0.54
C6 1.57 5.32 0.59 0.87 -1.06 0.60
C7 6.89 6.79 -10.93 1.61 -0.94 1.98
C8 -2.43 -1.37 -2.44 1.71 0.64 2.16
Cl9 -0.48 -0.47 0.81 2.95 1.37 1.02
C10 3.54 8.24 4.42 0.29 1.05 1.43
O11 -0.06 -3.13 -0.62 -0.03 2.26 1.61
H12 3.66 0.54 -2.09 -1.06 0.17 -3.43
H13 -1.25 1.93 0.08 -2.40 0.96 -2.90
H14 0.47 1.34 0.50 -2.49 -0.76 -3.38
H15 0.62 -0.95 -0.29 -1.25 1.47 -0.65
H16 1.57 0.16 -0.91 0.13 0.88 -1.42
H17 2.05 1.86 -1.63 -1.17 -0.43 1.15
H18 -2.35 -4.39 -0.62 0.49 -1.95 0.47
H19 0.51 -0.19 0.67 1.48 -0.84 -0.30
H20 0.61 -0.55 -0.09 2.59 -1.35 1.98
H21 -7.28 -4.59 10.09 1.14 -1.22 2.67
H22 0.36 -0.09 0.12 1.75 1.10 3.13

## N[C@H](B(O)O)C(=O)NCCCl

Energy above the relaxed shape: 0.69 eV

atom Fx Fy Fz x y z
N1 0.06 0.01 -0.06 -0.60 1.29 -1.75
C2 0.27 0.06 -0.02 0.59 1.16 -0.91
B3 -0.06 0.06 -0.05 1.73 0.26 -1.56
O4 0.02 0.00 0.05 2.72 -0.28 -0.82
O5 0.04 -0.03 0.01 1.68 0.07 -2.91
C6 -1.62 0.02 -1.11 0.27 0.62 0.47
O7 -1.03 -0.09 -0.08 1.17 0.45 1.30
N8 7.68 -0.97 9.52 -1.09 0.33 0.61
C9 -0.72 0.37 -1.56 -1.42 -0.32 1.93
C10 0.04 0.10 -0.17 -1.17 -1.82 1.91
Cl11 0.01 -0.02 0.04 -2.15 -2.61 0.64
H12 0.01 0.01 0.00 -0.92 2.25 -1.79
H13 0.01 0.01 0.00 -0.40 1.00 -2.70
H14 0.02 0.01 -0.03 1.08 2.12 -0.72
H15 0.04 -0.02 -0.05 2.55 -0.09 0.12
H16 -0.02 0.01 0.00 2.41 -0.47 -3.22
H17 -4.82 0.34 -6.32 -1.62 0.37 -0.10
H18 0.12 0.23 -0.37 -0.84 0.11 2.75
H19 -0.03 -0.09 0.16 -2.48 -0.12 2.09
H20 0.00 0.01 0.03 -1.45 -2.27 2.86
H21 -0.01 -0.02 0.00 -0.13 -2.03 1.70

## CC(C)(C)CC(=O)C(=O)CC(=O)O

Energy above the relaxed shape: 7.00 eV

atom Fx Fy Fz x y z
C1 -18.59 -13.80 -15.92 -1.74 0.43 0.46
C2 1.03 -0.34 -0.18 -1.26 -0.87 -0.39
C3 2.24 0.90 -0.05 -0.63 -1.93 0.50
C4 -3.41 0.69 0.46 -2.35 -1.63 -1.18
C5 -0.93 -2.61 -1.74 -0.20 -0.44 -1.48
C6 9.33 -1.83 1.50 0.89 0.13 -0.78
O7 -7.23 3.76 -1.47 2.14 -0.57 -0.50
C8 11.22 -12.05 8.26 1.00 1.71 -0.59
O9 -10.39 10.39 -7.19 0.28 2.34 -1.08
C10 -1.12 2.01 -4.46 2.26 2.07 0.32
C11 -0.06 0.38 -0.99 2.20 1.46 1.62
O12 -0.54 -0.74 1.47 1.20 0.97 2.04
O13 0.70 1.30 -2.61 3.37 1.65 2.18
H14 15.35 9.85 13.74 -1.20 0.76 0.95
H15 0.91 0.79 1.12 -2.32 0.93 -0.35
H16 1.32 1.49 -0.03 -2.60 -0.15 0.99
H17 -1.01 -0.87 1.14 -1.39 -2.26 1.13
H18 -0.23 -0.09 0.12 -0.23 -2.74 -0.12
H19 -0.87 -0.11 -0.46 0.24 -1.58 1.11
H20 2.56 1.26 -1.15 -3.31 -2.05 -0.54
H21 0.22 -1.29 0.28 -2.79 -0.83 -1.85
H22 0.27 1.20 0.55 -2.04 -2.54 -1.77
H23 -0.80 2.04 1.55 0.15 -1.38 -2.13
H24 0.07 -0.34 0.33 -0.64 0.32 -2.15
H25 0.79 -0.46 0.46 2.08 3.17 0.36
H26 -0.92 0.31 0.97 3.18 1.84 -0.30
H27 0.09 -1.85 4.28 3.40 1.30 3.00

## O=[N+]([O-])C=C=Cc1ccccc1

Energy above the relaxed shape: 2.32 eV

atom Fx Fy Fz x y z
O1 2.56 1.16 -1.00 -0.43 -2.64 -2.76
N2 -1.53 -1.39 -1.07 0.67 -2.17 -3.20
O3 -0.65 0.41 2.62 1.06 -2.28 -4.40
C4 -3.09 -0.78 2.38 1.55 -1.48 -2.26
C5 2.01 -0.68 -7.02 1.14 -1.32 -0.99
C6 -0.28 -2.22 6.02 0.84 -1.02 0.17
C7 3.73 -7.59 7.27 0.05 0.07 0.72
C8 -0.40 2.33 1.53 -0.17 0.07 2.15
C9 1.10 -2.37 -4.82 -0.85 1.21 2.74
C10 0.40 -0.44 2.94 -1.38 2.18 1.79
C11 2.72 -4.50 1.59 -1.18 2.09 0.46
C12 -6.54 11.32 -5.96 -0.35 0.92 -0.06
H13 1.95 0.70 -0.91 2.42 -1.13 -2.67
H14 -0.39 1.44 -0.97 1.13 -1.86 0.92
H15 -0.63 0.66 -1.02 0.31 -0.68 2.83
H16 -0.30 0.32 1.55 -0.99 1.24 3.77
H17 -0.04 -0.02 -0.68 -1.91 3.00 2.29
H18 -1.18 2.29 -2.52 -1.57 2.80 -0.12
H19 0.56 -0.64 0.07 -0.29 0.98 -1.14

## CO[C@](O)(CF)CN(C)C

Energy above the relaxed shape: 1.31 eV

atom Fx Fy Fz x y z
C1 -4.25 0.87 1.79 -0.27 0.33 2.69
O2 5.04 0.09 -2.67 0.87 0.24 2.05
C3 -2.41 -0.77 2.88 0.92 -0.37 0.69
O4 -1.83 0.17 -2.44 0.22 -1.56 0.84
C5 2.73 -0.32 1.68 2.33 -0.66 0.43
F6 0.01 0.13 -0.62 2.47 -1.18 -0.82
C7 -0.30 3.24 1.91 0.27 0.56 -0.32
N8 0.00 -1.86 -2.73 -0.92 0.04 -0.91
C9 4.30 2.32 3.55 -0.54 -0.64 -2.25
C10 0.05 0.95 0.68 -1.97 0.99 -1.16
H11 0.10 -0.22 0.07 -1.03 0.92 2.12
H12 0.20 -1.04 -0.95 -0.15 0.94 3.64
H13 0.32 0.44 0.19 -0.76 -0.65 2.89
H14 1.53 -0.43 1.41 -0.61 -1.40 0.23
H15 -0.50 -0.32 -0.52 2.97 0.23 0.58
H16 -0.70 0.57 -0.48 2.73 -1.42 1.15
H17 -0.20 -0.16 -0.08 1.01 0.95 -1.02
H18 0.44 -1.35 -1.60 -0.03 1.45 0.38
H19 -0.65 0.27 -0.96 0.28 -1.32 -1.90
H20 -3.22 -2.01 -1.44 -1.31 -1.15 -2.63
H21 -0.40 -0.35 0.59 -0.11 0.08 -2.99
H22 -0.33 -0.22 0.72 -1.63 1.79 -1.87
H23 0.10 0.13 -1.09 -2.28 1.38 -0.16
H24 -0.03 -0.13 0.09 -2.82 0.49 -1.63

## CC(C)[C@H]1COC(=O)[C@@H]1C(F)F

Energy above the relaxed shape: 8.64 eV

atom Fx Fy Fz x y z
C1 15.61 -8.98 -0.47 -1.72 0.42 -1.32
C2 4.39 4.99 0.53 -1.48 0.26 0.09
C3 0.88 1.09 -3.45 -1.48 1.80 0.75
C4 -2.45 -1.74 6.95 -0.15 -0.40 0.45
C5 0.99 6.21 7.20 -0.19 -2.13 0.10
O6 8.14 -1.00 -10.07 0.50 -2.02 -0.92
C7 -2.76 -0.45 2.42 1.51 -0.91 -1.12
O8 0.22 -1.09 -0.86 2.35 -0.79 -1.93
C9 4.39 3.80 -4.85 1.12 0.05 0.01
C10 -16.18 -4.69 10.12 2.50 0.22 0.84
F11 2.18 1.59 -0.34 2.12 1.05 1.82
F12 1.35 0.93 -1.01 2.50 -1.03 1.58
H13 -0.57 1.37 1.87 -1.62 -0.58 -1.99
H14 -14.43 7.10 -4.17 -2.47 0.75 -1.53
H15 -0.55 1.01 -0.09 -0.82 0.86 -1.77
H16 -3.52 -2.68 2.58 -2.27 -0.18 0.47
H17 1.07 -1.85 1.09 -2.33 2.52 0.37
H18 -1.32 -1.54 0.23 -0.56 2.43 0.39
H19 -0.57 -0.13 1.33 -1.31 1.78 1.79
H20 -0.80 -0.24 -1.92 -0.03 -0.32 1.63
H21 -5.56 -1.43 -0.76 -1.11 -2.26 -0.15
H22 0.22 -0.69 0.15 0.20 -2.62 0.98
H23 -1.26 -2.90 1.22 1.28 1.19 -0.56
H24 10.54 1.31 -7.69 3.14 0.20 0.23

## COC[C@H]1C[C@H]1N(C)C

Energy above the relaxed shape: 7.53 eV

atom Fx Fy Fz x y z
C1 3.09 3.11 3.69 0.29 -2.27 -2.50
O2 -3.04 1.31 -6.98 -0.36 -1.53 -1.41
C3 -0.35 -3.34 3.82 0.19 -1.59 -0.23
C4 0.84 0.23 2.95 -0.79 -0.94 0.70
C5 5.91 0.74 -9.67 -0.32 -0.53 2.25
C6 2.72 3.27 -2.32 -0.74 0.41 1.18
N7 -4.43 -9.85 -4.04 0.36 1.32 0.42
C8 -3.86 8.63 -5.80 0.92 2.18 1.21
C9 7.10 8.14 5.42 -0.36 1.65 -1.02
H10 1.05 -1.78 -0.28 0.49 -3.15 -1.96
H11 -0.59 -1.23 0.78 1.20 -1.64 -2.80
H12 -2.69 -0.19 -1.84 -0.15 -2.40 -3.41
H13 2.11 1.74 -0.16 -0.04 -2.74 0.10
H14 -0.44 -0.56 0.88 1.23 -1.18 -0.26
H15 -1.04 -1.09 -0.90 -1.77 -1.30 0.83
H16 -0.85 0.02 1.09 0.79 -0.63 2.15
H17 -4.18 -1.01 6.66 -0.81 -0.57 3.04
H18 -0.50 0.47 0.41 -1.66 0.94 1.23
H19 0.53 -0.40 1.45 1.49 2.88 0.54
H20 2.16 0.35 0.63 -0.23 2.94 1.32
H21 1.69 -1.53 5.88 1.03 2.08 2.15
H22 -1.58 -3.32 -1.95 -0.45 0.87 -1.62
H23 -2.53 -2.07 1.28 0.65 2.33 -1.58
H24 -1.11 -1.64 -1.01 -0.87 2.61 -0.70

## COC(=O)/C=C(/C)[N+](=O)[O-]

Energy above the relaxed shape: 0.53 eV

atom Fx Fy Fz x y z
C1 -0.04 0.01 0.00 2.36 -1.45 1.91
O2 0.00 0.01 0.00 1.96 -0.57 0.86
C3 -0.01 -0.02 0.05 0.63 -0.51 0.67
O4 0.01 0.01 -0.02 -0.17 -1.13 1.31
C5 0.06 0.03 -0.05 0.32 0.43 -0.43
C6 -0.15 -0.05 -0.21 -0.92 0.67 -0.87
C7 -1.58 -1.77 -2.37 -1.32 1.59 -1.96
N8 -0.04 -0.01 -0.01 -2.08 0.00 -0.26
O9 0.02 0.01 0.01 -2.42 -1.06 -0.76
O10 0.01 0.01 0.01 -2.64 0.60 0.64
H11 0.01 0.00 0.00 3.44 -1.35 1.98
H12 0.00 0.01 0.01 2.08 -2.47 1.67
H13 0.02 -0.01 -0.01 1.89 -1.16 2.85
H14 -0.01 -0.01 0.01 1.14 0.93 -0.90
H15 -0.11 -0.10 -0.14 -2.00 2.35 -1.58
H16 -0.06 -0.10 -0.13 -0.44 2.08 -2.38
H17 1.88 2.00 2.86 -1.94 0.93 -2.90